**Bonds broken and formed (computed, isolated molecules, 298.15 K, bond dissociation enthalpies in kJ/mol, machine-learned potential, ±2 kJ/mol)**

CC(=O)OCNS(=O)(=O)CN + hydrogen fluoride (F) -> NCS(=O)(=O)NCF + acetic acid (CC(=O)O); broken C-O in CC(=O)OCNS(=O)(=O)CN 367.3, F-H in hydrogen fluoride (F) 570.3; formed C-F in NCS(=O)(=O)NCF 472.9, O-H in acetic acid (CC(=O)O) 457.3; ΔH 937.6 - 930.2 = 7.4 kJ/mol

CC(=O)OCNS(=O)(=O)COC(C)=O + bromine (BrBr) -> CC(=O)OBr + CC(=O)OCNS(=O)(=O)CBr; broken O-C in CC(=O)OCNS(=O)(=O)COC(C)=O 369.8, Br-Br in bromine (BrBr) 192.5; formed O-Br in CC(=O)OBr 177.8, C-Br in CC(=O)OCNS(=O)(=O)CBr 283.1; ΔH 562.3 - 460.9 = 101.4 kJ/mol

CC(=O)OCS(=O)(=O)NCBr + chlorine (ClCl) -> hydrogen chloride (Cl) + O=C(CCl)OCS(=O)(=O)NCBr; broken H-C in CC(=O)OCS(=O)(=O)NCBr 413.8, Cl-Cl in chlorine (ClCl) 242.0; formed H-Cl in hydrogen chloride (Cl) 431.1, C-Cl in O=C(CCl)OCS(=O)(=O)NCBr 305.9; ΔH 655.8 - 737.0 = -81.2 kJ/mol